Bonds broken and formed (calculated, isolated molecules, 298.15 K, bond dissociation enthalpies in kJ/mol, machine-learned potential, ±2 kJ/mol)

CC(CN)OC(F)(F)F + CCl → CCN + CC(Cl)OC(F)(F)F: ΔH 8.1 kJ/mol
  broken: C-C in CC(CN)OC(F)(F)F 348.5, C-Cl in CCl 349.7
  formed: C-C in CCN 345.1, C-Cl in CC(Cl)OC(F)(F)F 345.0